## Deprotonation enthalpies (computed, isolated molecules, 298.15 K, ±0.02 eV)

### CC(=O)c1ccccc1F

ion formed,atom,deprotonation enthalpy (eV)
[CH2-]C(=O)c1ccccc1F,C,15.650

### C[Si](C)(C)c1ncc[nH]1

ion formed,atom,deprotonation enthalpy (eV)
C[Si](C)(C)c1ncc[n-]1,N,15.059

### OCCC=CC(O)C1CCC1

ion formed,atom,deprotonation enthalpy (eV)
[O-]C(C=CCCO)C1CCC1,O,15.398

### CS(=O)(=O)N1CCC(c2ccccc2)CC1

ion formed,atom,deprotonation enthalpy (eV)
[CH2-]S(=O)(=O)N1CCC(c2ccccc2)CC1,C,15.813